Calculated enthalpies of isomers of C10H15F3Si (isolated molecules, 298.15 K, from a machine-learned potential, ±0.6 kcal/mol):

isomer: ΔH relative to the lowest isomer listed (kcal/mol)
C[Si](C)(C)[C@@H]1C=C[C@H](C(F)(F)F)C=C1: 0.0
C[Si](C)(C)/C=C/C=C/C=C/C(F)(F)F: 16.7